## Geometry, calculated (isolated molecules, Å, at the energy minimum)

23
C10H11NO
H 2.349 -0.729 2.061
H -2.959 0.599 -0.429
H -1.053 -2.560 -2.790
H -1.617 1.404 1.498
H -2.370 -2.325 -3.861
C 2.421 1.471 1.786
C 0.211 0.513 0.819
H 0.410 1.585 2.685
C -2.195 -0.879 -2.467
C 0.793 -0.252 -0.195
C 0.992 1.021 1.970
H 0.521 -1.281 -2.044
H 2.259 0.221 3.613
H 2.745 2.338 2.341
N -1.723 -1.936 -3.198
C -1.909 0.358 -0.346
C 0.035 -0.716 -1.260
H 1.850 -0.484 -0.162
O -3.248 -0.333 -2.735
C 2.132 0.214 2.542
C -1.151 0.808 0.724
H 2.833 1.383 0.792
C -1.326 -0.419 -1.344

Structure: NC(=O)c1ccc(C2CC2)cc1

17
C8H5N3O
H 0.737 0.952 2.194
N 3.583 -2.778 -2.082
H -2.149 -0.092 -1.777
C -1.524 0.130 -0.925
N 1.752 -0.740 0.055
C 2.685 -2.161 -1.689
C -1.971 0.930 0.107
H -2.968 1.350 0.072
C -0.230 -0.389 -0.837
C 0.132 0.717 1.332
H -2.497 2.286 2.046
C -1.152 1.217 1.219
H 2.567 -0.753 0.640
N 0.453 -1.204 -1.720
O -1.599 2.007 2.236
C 0.566 -0.087 0.281
C 1.617 -1.383 -1.152

Structure: N#Cc1nc2ccc(O)cc2[nH]1